**Reaction enthalpies from bond strengths (calculated, gas phase, 298.15 K, bond dissociation enthalpies in kJ/mol, ±2 kJ/mol)**

C#Cc1cc(N(C)C)on1 + BrBr (bromine) -> CN(C)c1cc(Br)no1 + C#CBr (bromoacetylene): ΔH 36.3 kJ/mol
  broken: C-C in C#Cc1cc(N(C)C)on1 589.2, Br-Br in BrBr (bromine) 192.5
  formed: C-Br in CN(C)c1cc(Br)no1 346.8, C-Br in C#CBr (bromoacetylene) 398.6

C#Cc1cc(S)no1 + Br (hydrogen bromide) -> Sc1cc(Br)on1 + C#C (acetylene): ΔH 57.1 kJ/mol
  broken: C-C in C#Cc1cc(S)no1 601.7, Br-H in Br (hydrogen bromide) 364.7
  formed: C-Br in Sc1cc(Br)on1 352.1, C-H in C#C (acetylene) 557.2

C=Cc1cc(C#N)on1 + S (hydrogen sulfide) -> N#Cc1cc(S)no1 + C=C (ethylene): ΔH 45.7 kJ/mol
  broken: C-C in C=Cc1cc(C#N)on1 514.4, S-H in S (hydrogen sulfide) 380.5
  formed: C-S in N#Cc1cc(S)no1 387.1, C-H in C=C (ethylene) 462.1